**Conformers of C=Cc1oc(C(N)=O)cc1C(F)(F)F, calculated (isolated molecules, atoms numbered as in the SMILES, hydrogens last, from a machine-learned potential, ±0.4 kJ/mol)**

conformer,shape,energy above the lowest (kJ/mol)
1,C1-C2-C3-O4 1°; O4-C5-C6-N7 -1°; C5-C6-N7-H18 2°; C9-C10-C11-F12 -2°,0.00
2,C1-C2-C3-O4 -180°; O4-C5-C6-N7 -1°; C5-C6-N7-H18 2°; C9-C10-C11-F12 120°,6.05
3,C1-C2-C3-O4 0°; O4-C5-C6-N7 -179°; C5-C6-N7-H18 -176°; C9-C10-C11-F12 121°,11.76
4,C1-C2-C3-O4 -178°; O4-C5-C6-N7 -172°; C5-C6-N7-H18 173°; C9-C10-C11-F12 118°,18.08